Computed electron affinities of radicals (gas phase, 298.15 K, ±0.03 eV):

radical                     anion                        electron affinity (eV)
O=C([CH]CO)CCC(=O)c1ccccc1  O=C([CH-]CO)CCC(=O)c1ccccc1  2.493
[O]CCC(=O)CCC(=O)c1ccccc1   O=C(CC[O-])CCC(=O)c1ccccc1   2.498
O=C([CH]CC(=O)c1ccccc1)CCO  O=C([CH-]CC(=O)c1ccccc1)CCO  2.747
O=C(C[CH]C(=O)c1ccccc1)CCO  O=C(C[CH-]C(=O)c1ccccc1)CCO  2.855